# Conformers (computed, isolated molecules, atoms numbered as in the SMILES, hydrogens last, ±0.1 kcal/mol)

## N#Cc1ccc(/C=C/C=C/C=C\C(F)F)cc1

conformer: shape | ΔE (kcal/mol)
1: C5-C6-C7-C8 -5°; C7-C8-C9-C10 179°; C9-C10-C11-C12 -180°; C11-C12-C13-F14 123° | 0.00
2: C5-C6-C7-C8 -176°; C7-C8-C9-C10 179°; C9-C10-C11-C12 -38°; C11-C12-C13-F14 97° | 1.82
3: C5-C6-C7-C8 14°; C7-C8-C9-C10 26°; C9-C10-C11-C12 180°; C11-C12-C13-F14 122° | 3.26
4: C5-C6-C7-C8 12°; C7-C8-C9-C10 28°; C9-C10-C11-C12 -180°; C11-C12-C13-F14 127° | 3.27

## N#Cc1ccc(/C=C/C=C\C=C\C(F)F)cc1

1: C5-C6-C7-C8 175°; C7-C8-C9-C10 179°; C9-C10-C11-C12 -179°; C11-C12-C13-F14 125° | 0.00
2: C5-C6-C7-C8 176°; C7-C8-C9-C10 -175°; C9-C10-C11-C12 41°; C11-C12-C13-F14 119° | 2.15
3: C5-C6-C7-C8 165°; C7-C8-C9-C10 -40°; C9-C10-C11-C12 172°; C11-C12-C13-F14 -125° | 2.83
4: C5-C6-C7-C8 -170°; C7-C8-C9-C10 38°; C9-C10-C11-C12 -170°; C11-C12-C13-F14 -5° | 3.25
5: C5-C6-C7-C8 168°; C7-C8-C9-C10 -40°; C9-C10-C11-C12 174°; C11-C12-C13-F14 126° | 3.26

## N#Cc1ccc(/C=C/C=C/C=C/C(N)=O)cc1

1: C5-C6-C7-C8 -3°; C7-C8-C9-C10 -180°; C9-C10-C11-C12 -180°; C11-C12-C13-N14 180°; C12-C13-N14-H26 -175° | 0.00
2: C5-C6-C7-C8 1°; C7-C8-C9-C10 179°; C9-C10-C11-C12 -179°; C11-C12-C13-N14 19°; C12-C13-N14-H26 25° | 1.63
3: C5-C6-C7-C8 13°; C7-C8-C9-C10 25°; C9-C10-C11-C12 180°; C11-C12-C13-N14 180°; C12-C13-N14-H26 175° | 3.34
4: C5-C6-C7-C8 176°; C7-C8-C9-C10 12°; C9-C10-C11-C12 180°; C11-C12-C13-N14 180°; C12-C13-N14-H26 8° | 3.48
5: C5-C6-C7-C8 1°; C7-C8-C9-C10 -179°; C9-C10-C11-C12 23°; C11-C12-C13-N14 21°; C12-C13-N14-H26 172° | 4.70

## N#Cc1ccc(/C=C/C=C/C=C\C(N)=O)cc1

1: C5-C6-C7-C8 177°; C7-C8-C9-C10 179°; C9-C10-C11-C12 180°; C11-C12-C13-N14 -178°; C12-C13-N14-H26 5° | 0.00
2: C5-C6-C7-C8 0°; C7-C8-C9-C10 180°; C9-C10-C11-C12 -178°; C11-C12-C13-N14 39°; C12-C13-N14-H26 169° | 2.56
3: C5-C6-C7-C8 172°; C7-C8-C9-C10 -17°; C9-C10-C11-C12 -179°; C11-C12-C13-N14 -178°; C12-C13-N14-H26 175° | 3.01
4: C5-C6-C7-C8 2°; C7-C8-C9-C10 -180°; C9-C10-C11-C12 13°; C11-C12-C13-N14 168°; C12-C13-N14-H26 -13° | 5.26
5: C5-C6-C7-C8 9°; C7-C8-C9-C10 23°; C9-C10-C11-C12 -177°; C11-C12-C13-N14 39°; C12-C13-N14-H26 169° | 5.72

## N#Cc1ccc(/C=C/C=C\C=C\C(N)=O)cc1

1: C5-C6-C7-C8 176°; C7-C8-C9-C10 179°; C9-C10-C11-C12 -180°; C11-C12-C13-N14 -180°; C12-C13-N14-H26 175° | 0.00
2: C5-C6-C7-C8 9°; C7-C8-C9-C10 -179°; C9-C10-C11-C12 -179°; C11-C12-C13-N14 22°; C12-C13-N14-H26 172° | 2.09
3: C5-C6-C7-C8 6°; C7-C8-C9-C10 -174°; C9-C10-C11-C12 40°; C11-C12-C13-N14 -177°; C12-C13-N14-H26 174° | 3.34
4: C5-C6-C7-C8 167°; C7-C8-C9-C10 36°; C9-C10-C11-C12 -170°; C11-C12-C13-N14 177°; C12-C13-N14-H26 -175° | 3.52

## N#Cc1ccc(/C=C/C=C/C=C\C2CC2)cc1

1: C5-C6-C7-C8 -1°; C7-C8-C9-C10 -180°; C9-C10-C11-C12 -180°; C11-C12-C13-C14 57° | 0.00
2: C5-C6-C7-C8 -176°; C7-C8-C9-C10 -179°; C9-C10-C11-C12 -179°; C11-C12-C13-C14 -36° | 1.24
3: C5-C6-C7-C8 -1°; C7-C8-C9-C10 5°; C9-C10-C11-C12 179°; C11-C12-C13-C14 146° | 1.67
4: C5-C6-C7-C8 -176°; C7-C8-C9-C10 -180°; C9-C10-C11-C12 25°; C11-C12-C13-C14 55° | 2.96
5: C5-C6-C7-C8 -2°; C7-C8-C9-C10 9°; C9-C10-C11-C12 -180°; C11-C12-C13-C14 -36° | 4.58